**Computed isomers (gas phase, 298.15 K)**

C5H9N3O3S (±2 kJ/mol)

{"isomer": "CC(=O)NNC(=S)NCC(=O)O", "delta_h_relative_to_the_lowest_isomer_listed_kj_per_mol": 0.0}
{"isomer": "CS(=O)(=O)CNC(=O)[C@H](N)C#N", "delta_h_relative_to_the_lowest_isomer_listed_kj_per_mol": 65.1}

C10H12N6O4S2 (±1.3 kJ/mol)

{"isomer": "COC(=O)c1nc(O[C@H]2CSS[C@@]2(N)NC(C)=O)n(C#N)n1", "delta_h_relative_to_the_lowest_isomer_listed_kj_per_mol": 0.0}
{"isomer": "COC(=O)c1nc(O[C@H]2CSS[C@]2(N)NC(C)=O)n(C#N)n1", "delta_h_relative_to_the_lowest_isomer_listed_kj_per_mol": 5.4}

C9H17NOSi (±0.9 kJ/mol)

{"isomer": "C#CC/C(=N\\C[Si](C)(C)C)OC", "delta_h_relative_to_the_lowest_isomer_listed_kj_per_mol": 0.0}
{"isomer": "C#CC/C(=N/C[Si](C)(C)C)OC", "delta_h_relative_to_the_lowest_isomer_listed_kj_per_mol": 13.1}

C6H8O3 (±1.7 kJ/mol)

{"isomer": "CC(=O)O/C=C(\\C)C=O", "delta_h_relative_to_the_lowest_isomer_listed_kj_per_mol": 0.0}
{"isomer": "COC(=O)/C=C(\\C)C=O", "delta_h_relative_to_the_lowest_isomer_listed_kj_per_mol": 21.6}
{"isomer": "CC(=O)C(=O)/C=C/CO", "delta_h_relative_to_the_lowest_isomer_listed_kj_per_mol": 70.0}
{"isomer": "C[C@H](O)/C=C/C(=O)C=O", "delta_h_relative_to_the_lowest_isomer_listed_kj_per_mol": 87.9}
{"isomer": "C=CC(=O)/C=C/C(O)O", "delta_h_relative_to_the_lowest_isomer_listed_kj_per_mol": 94.2}
{"isomer": "CC#CCC(=O)C(O)O", "delta_h_relative_to_the_lowest_isomer_listed_kj_per_mol": 137.7}
{"isomer": "CC#CCC(O)(O)C=O", "delta_h_relative_to_the_lowest_isomer_listed_kj_per_mol": 140.5}
{"isomer": "CC#C[C@H](O)[C@H](O)C=O", "delta_h_relative_to_the_lowest_isomer_listed_kj_per_mol": 175.4}
{"isomer": "C#CC[C@H](O)[C@@H](O)C=O", "delta_h_relative_to_the_lowest_isomer_listed_kj_per_mol": 176.3}
{"isomer": "O=C/C=C/[C@H](O)[C@H]1CO1", "delta_h_relative_to_the_lowest_isomer_listed_kj_per_mol": 179.9}
{"isomer": "O=C(/C=C/CO)[C@H]1CO1", "delta_h_relative_to_the_lowest_isomer_listed_kj_per_mol": 182.0}
{"isomer": "C#CC[C@](O)(C=O)OC", "delta_h_relative_to_the_lowest_isomer_listed_kj_per_mol": 205.0}

C16H28N4O (±1.3 kJ/mol)

{"isomer": "C[C@H]1CN(C(=O)N[C@H]2NCC[C@@H]3CCNC[C@H]32)[C@H]2CC[C@@H]12", "delta_h_relative_to_the_lowest_isomer_listed_kj_per_mol": 0.0}
{"isomer": "C[C@H]1CN(C(=O)N[C@H]2NCC[C@H]3CCNC[C@@H]32)[C@@H]2CC[C@H]12", "delta_h_relative_to_the_lowest_isomer_listed_kj_per_mol": 8.0}
{"isomer": "C[C@H]1CN(C(=O)N[C@H]2NCC[C@@H]3CCNC[C@@H]32)[C@H]2CC[C@@H]12", "delta_h_relative_to_the_lowest_isomer_listed_kj_per_mol": 13.9}

C12H12O2 (±1 kJ/mol)

{"isomer": "C=C(CO/C=C/C#CC)c1ccco1", "delta_h_relative_to_the_lowest_isomer_listed_kj_per_mol": 0.0}
{"isomer": "C=C(CO/C=C\\C#CC)c1ccco1", "delta_h_relative_to_the_lowest_isomer_listed_kj_per_mol": 0.4}

C14H14N2O (±3 kJ/mol)

{"isomer": "CC(=O)Nc1cccc(Cc2ccncc2)c1", "delta_h_relative_to_the_lowest_isomer_listed_kj_per_mol": 0.0}
{"isomer": "CC(=O)N[C@H](c1ccccc1)c1ccncc1", "delta_h_relative_to_the_lowest_isomer_listed_kj_per_mol": 11.9}
{"isomer": "C[C@H](c1ccccc1)[C@@H]1Cc2nccnc2O1", "delta_h_relative_to_the_lowest_isomer_listed_kj_per_mol": 65.4}
{"isomer": "N#Cc1ccc(COC2CCCC2)c(C#N)c1", "delta_h_relative_to_the_lowest_isomer_listed_kj_per_mol": 124.8}
{"isomer": "N#Cc1ccc([C@H](CN)Cc2ccco2)cc1", "delta_h_relative_to_the_lowest_isomer_listed_kj_per_mol": 124.8}
{"isomer": "Nc1ccc(C/C(=N\\O)c2ccccc2)cc1", "delta_h_relative_to_the_lowest_isomer_listed_kj_per_mol": 165.2}
{"isomer": "O/N=C(\\CCc1ccccc1)c1ccncc1", "delta_h_relative_to_the_lowest_isomer_listed_kj_per_mol": 189.9}
{"isomer": "Nc1ccc([C@H](Cc2ccccc2)N=O)cc1", "delta_h_relative_to_the_lowest_isomer_listed_kj_per_mol": 237.5}

C15H17N (±1.1 kJ/mol)

{"isomer": "C(=C/C1CCC1)/C=C/C=C/c1ccncc1", "delta_h_relative_to_the_lowest_isomer_listed_kj_per_mol": 0.0}
{"isomer": "C(=C/C=C/C1CCC1)/C=C/c1ccncc1", "delta_h_relative_to_the_lowest_isomer_listed_kj_per_mol": 0.6}
{"isomer": "C(/C=C\\C1CCC1)=C/C=C/c1ccncc1", "delta_h_relative_to_the_lowest_isomer_listed_kj_per_mol": 6.9}
{"isomer": "C(/C=C\\c1ccncc1)=C/C=C/C1CCC1", "delta_h_relative_to_the_lowest_isomer_listed_kj_per_mol": 11.6}